Distorted molecules, calculated positions (bohr) and forces (hartree/bohr, ±0.00018). Atoms in the order of the SMILES, hydrogens last

C=CC[C@@H]1C(=O)NC(=O)[C@H]1CN

Energy above the relaxed shape: 0.1636 hartree

Positions:
C1 0.418 -0.234 6.130
C2 -1.023 1.236 4.495
C3 0.516 2.612 2.261
C4 -0.058 1.577 -0.312
C5 -2.872 1.880 -0.909
O6 -4.458 3.731 -0.478
N7 -3.778 -0.262 -1.873
C8 -1.749 -2.331 -2.360
O9 -2.347 -4.198 -3.653
C10 0.281 -1.293 -0.707
C11 2.788 -1.817 -2.082
N12 2.442 -0.439 -4.682
H13 -0.912 -1.242 7.663
H14 2.341 -0.295 6.126
H15 -2.774 1.406 4.439
H16 2.614 2.420 2.320
H17 -0.231 4.637 2.253
H18 0.630 2.617 -1.860
H19 -5.640 -0.658 -2.940
H20 0.542 -2.227 1.146
H21 4.530 -1.003 -1.227
H22 3.245 -3.541 -2.300
H23 1.760 -1.779 -5.776
H24 4.587 -0.209 -5.279

Forces:
C1 -0.1436 0.0121 0.0108
C2 0.2443 -0.0288 -0.0118
C3 -0.0196 0.0120 0.0214
C4 -0.0707 -0.0245 0.0003
C5 -0.0899 0.0730 0.0268
O6 0.0782 -0.0590 -0.0120
N7 -0.0251 -0.0935 -0.0754
C8 -0.1033 0.0135 -0.0007
O9 0.0404 0.0530 0.0406
C10 0.0759 -0.0153 0.0021
C11 -0.0180 0.1551 -0.0135
N12 0.1050 0.0057 0.0291
H13 0.0451 0.0189 -0.0311
H14 0.0480 -0.0048 0.0006
H15 -0.1591 0.0121 0.0015
H16 -0.0147 0.0094 0.0198
H17 0.0212 -0.0227 -0.0005
H18 0.0293 0.0122 -0.0162
H19 0.0654 0.0270 0.0439
H20 -0.0190 -0.0005 -0.0071
H21 -0.0196 0.0047 0.0039
H22 0.0196 -0.1334 -0.0178
H23 -0.0074 -0.0188 -0.0255
H24 -0.0824 -0.0073 0.0108

CC#C/C=C/c1cccc(-c2ccccc2)c1

Energy above the relaxed shape: 0.0062 hartree

Positions:
C1 -12.563 2.948 -3.063
C2 -9.900 3.245 -2.417
C3 -7.690 3.478 -1.882
C4 -5.098 3.822 -1.257
C5 -3.522 1.894 -0.755
C6 -0.843 2.107 -0.106
C7 0.374 4.426 0.276
C8 2.918 4.495 0.894
C9 4.297 2.270 1.148
C10 3.128 -0.065 0.788
C11 4.568 -2.447 1.067
C12 6.380 -2.705 2.968
C13 7.735 -4.939 3.237
C14 7.300 -6.952 1.604
C15 5.501 -6.716 -0.296
C16 4.145 -4.481 -0.560
C17 0.564 -0.109 0.167
H18 -13.659 4.548 -2.383
H19 -13.330 1.234 -2.221
H20 -12.808 2.823 -5.102
H21 -4.425 5.753 -1.206
H22 -4.271 -0.010 -0.849
H23 -0.663 6.176 0.106
H24 3.843 6.295 1.172
H25 6.291 2.348 1.588
H26 6.697 -1.162 4.270
H27 9.119 -5.112 4.730
H28 8.353 -8.689 1.813
H29 5.129 -8.422 -1.712
H30 2.779 -4.298 -2.069
H31 -0.377 -1.910 -0.075

Forces:
C1 0.0002 -0.0008 0.0001
C2 -0.0002 0.0001 -0.0001
C3 0.0005 -0.0001 0.0001
C4 -0.0008 0.0001 -0.0001
C5 0.0000 -0.0004 -0.0001
C6 0.0003 0.0001 0.0002
C7 0.0003 -0.0003 0.0000
C8 0.0000 0.0001 0.0000
C9 0.0001 0.0000 -0.0001
C10 0.0003 -0.0008 0.0001
C11 -0.0002 0.0008 0.0003
C12 0.0007 -0.0005 0.0005
C13 -0.0008 0.0006 -0.0006
C14 0.0004 -0.0021 -0.0006
C15 -0.0085 -0.0377 -0.0315
C16 -0.0008 -0.0022 -0.0023
C17 -0.0003 0.0002 -0.0001
H18 -0.0003 0.0003 0.0001
H19 0.0001 0.0004 -0.0001
H20 0.0000 0.0000 -0.0001
H21 0.0002 0.0003 0.0000
H22 0.0000 0.0000 0.0000
H23 -0.0002 0.0002 -0.0001
H24 0.0000 0.0000 0.0000
H25 -0.0001 0.0000 0.0000
H26 0.0000 0.0001 0.0000
H27 0.0000 -0.0001 -0.0001
H28 0.0000 0.0001 0.0000
H29 0.0089 0.0414 0.0342
H30 0.0001 0.0002 0.0002
H31 0.0001 -0.0001 0.0000